Calculated conformers (gas phase, atoms numbered as in the SMILES, hydrogens last, ±0.004 eV)

CC[C@@H]1CCC(=O)[C@H](C(C)C)C1

conformer  shape                                  relative energy (eV)
1          C1-C2-C3-C4 -173°; C6-C8-C9-C10 -74°   0.000
2          C1-C2-C3-C4 -63°; C6-C8-C9-C10 162°    0.001
3          C1-C2-C3-C4 -63°; C6-C8-C9-C10 69°     0.002
4          C1-C2-C3-C4 -172°; C6-C8-C9-C10 -168°  0.002
5          C1-C2-C3-C4 63°; C6-C8-C9-C10 -73°     0.036

O[C@@H](c1cnns1)[C@H]1CCc2ccccc2C1

conformer  shape                                                    relative energy (eV)
1          H18-O1-C2-C3 54°; O1-C2-C3-C4 -128°; O1-C2-C8-C9 60°     0.000
2          H18-O1-C2-C3 58°; O1-C2-C3-C4 42°; O1-C2-C8-C9 62°       0.029
3          H18-O1-C2-C3 68°; O1-C2-C3-C4 14°; O1-C2-C8-C9 -57°      0.034
4          H18-O1-C2-C3 67°; O1-C2-C3-C4 -157°; O1-C2-C8-C9 -55°    0.040
5          H18-O1-C2-C3 -175°; O1-C2-C3-C4 -158°; O1-C2-C8-C9 175°  0.054

CC(C)(C)[C@@]12CCCN[C@@H]1CSCC2

conformer  shape                                                                                                                                relative energy (eV)
1          C1-C2-C5-C6 -79°; C2 on C5 equatorial; C14 on C5 axial; C11 on C10 equatorial; C2 on C5 axial; C6 on C5 equatorial; N9 on C10 axial  0.000
2          C1-C2-C5-C6 75°; C2 on C5 equatorial; C14 on C5 axial; C11 on C10 equatorial; C2 on C5 axial; C6 on C5 equatorial; N9 on C10 axial   0.063
3          C1-C2-C5-C6 -165°                                                                                                                    0.066
4          C1-C2-C5-C6 40°; C2 on C5 axial; C14 on C5 equatorial; C11 on C10 axial; C2 on C5 equatorial; C6 on C5 axial; N9 on C10 equatorial   0.131
5          C1-C2-C5-C6 73°                                                                                                                      0.197

Nc1cccc(C(=O)O)c1

conformer  shape                                                   relative energy (eV)
1          H11-N1-C2-C3 27°; C5-C6-C7-O8 -180°; C6-C7-O9-H16 180°  0.000
2          H11-N1-C2-C3 27°; C5-C6-C7-O8 1°; C6-C7-O9-H16 -180°    0.009
3          H11-N1-C2-C3 27°; C5-C6-C7-O8 160°; C6-C7-O9-H16 -7°    0.237
4          H11-N1-C2-C3 157°; C5-C6-C7-O8 23°; C6-C7-O9-H16 8°     0.273